Distorted molecules, computed positions (Å) and forces (kcal/mol/Å, ±0.2). Atoms in the order of the SMILES, hydrogens last

Fc1ccc(C(F)(F)F)cc1

Energy above the relaxed shape: 152.0 kcal/mol

F1: at (3.274, -0.899, 0.319); force (-65.9, 12.5, -2.0)
C2: at (1.902, -0.571, 0.165); force (44.2, 52.9, 41.1)
C3: at (1.331, 0.590, 1.094); force (382.5, -180.6, -8.8)
C4: at (0.219, 0.893, 0.898); force (-399.3, 6.1, -117.5)
C5: at (-0.803, 0.138, -0.046); force (358.2, -59.2, -15.0)
C6: at (-2.018, 0.579, -0.167); force (-185.2, -189.0, -72.7)
F7: at (-2.627, 0.350, -1.424); force (19.3, -20.2, 18.1)
F8: at (-2.336, 1.669, 0.075); force (-41.9, 247.6, 68.5)
F9: at (-2.819, -0.238, 0.776); force (10.6, 10.8, -25.5)
C10: at (-0.018, -0.781, -0.939); force (-361.3, 68.8, -30.2)
C11: at (1.170, -1.164, -0.847); force (188.9, -47.7, 57.6)
H12: at (1.999, 0.866, 1.893); force (0.9, 8.9, -1.6)
H13: at (-0.410, 1.393, 1.490); force (-30.4, 67.5, 60.9)
H14: at (-0.889, -1.245, -1.712); force (69.8, 19.8, 40.2)
H15: at (1.536, -2.051, -1.323); force (9.7, 1.8, -13.1)

C[S@](=O)/C=C/C=C/C(C)(C)C

Energy above the relaxed shape: 38.3 kcal/mol

C1: at (3.171, 0.294, -3.892); force (18.5, 9.0, -69.2)
S2: at (3.729, 0.476, -2.230); force (-8.7, -63.4, 22.6)
O3: at (3.986, -0.972, -1.763); force (-3.5, 53.2, -12.5)
C4: at (2.137, 0.916, -1.599); force (-26.1, 14.8, 5.3)
C5: at (1.467, 0.125, -0.728); force (96.0, -12.0, -33.4)
C6: at (0.334, 0.422, -0.036); force (-134.0, 30.3, 21.8)
C7: at (-0.312, -0.436, 0.819); force (35.1, -3.1, -11.5)
C8: at (-1.641, -0.267, 1.533); force (29.8, 27.5, -1.7)
C9: at (-2.278, 1.143, 1.165); force (-107.5, -149.9, 6.1)
C10: at (-2.515, -1.484, 1.251); force (-54.3, 123.2, -65.0)
C11: at (-1.341, -0.291, 3.016); force (4.9, 22.6, 49.6)
H12: at (2.418, -0.509, -4.045); force (13.9, 10.6, 12.9)
H13: at (2.752, 1.258, -4.313); force (10.8, -20.8, 15.8)
H14: at (4.112, 0.060, -4.532); force (-35.7, 5.9, 24.9)
H15: at (1.706, 1.870, -1.943); force (10.5, -7.9, 4.3)
H16: at (2.012, -0.788, -0.508); force (-2.7, -5.4, 4.6)
H17: at (-0.311, 1.315, -0.384); force (32.5, -25.2, 15.5)
H18: at (0.289, -1.354, 1.042); force (-17.8, 12.9, 0.9)
H19: at (-2.544, 1.106, 0.132); force (1.9, 12.9, -17.1)
H20: at (-1.728, 1.869, 1.489); force (79.5, 100.9, 31.2)
H21: at (-3.263, 1.191, 1.744); force (26.2, -0.3, -17.0)
H22: at (-2.745, -1.425, 0.151); force (0.2, -16.4, 24.2)
H23: at (-3.412, -1.313, 1.827); force (-10.6, -9.7, 0.8)
H24: at (-2.020, -2.282, 1.537); force (48.8, -96.6, 25.5)
H25: at (-2.276, -0.147, 3.597); force (5.0, -10.0, -8.3)
H26: at (-0.749, 0.592, 3.373); force (-2.5, -16.7, -14.6)
H27: at (-0.830, -1.200, 3.423); force (-10.2, 13.6, -15.8)